# Reaction enthalpies from bond strengths (computed, gas phase, 298.15 K, bond dissociation enthalpies in kJ/mol, from a machine-learned potential, ±2 kJ/mol)

N#CCC=Cc1cccc(F)c1 + ClCl -> Cl + N#CCC=Cc1cc(F)cc(Cl)c1
Broken: H-C in N#CCC=Cc1cccc(F)c1 473, Cl-Cl in ClCl 242
Formed: H-Cl in Cl 431, C-Cl in N#CCC=Cc1cc(F)cc(Cl)c1 404
ΔH = 715 - 835 = -120 kJ/mol

N#CN1CCCCC1Cl + BrBr -> Br + N#CN1CCC(Br)CC1Cl
Broken: H-C in N#CN1CCCCC1Cl 419, Br-Br in BrBr 192
Formed: H-Br in Br 365, C-Br in N#CN1CCC(Br)CC1Cl 297
ΔH = 611 - 662 = -51 kJ/mol